Bond dissociation enthalpy by substituent, computed (isolated molecules, 298.15 K, ±0.03 eV)

| substituent | molecule | product | bond dissociation enthalpy (eV) |
| --- | --- | --- | --- |
| formyl | O=CCOC(=O)CCc1ccccc1 | O=CCOC(=O)[CH]Cc1ccccc1 + [H] | 4.123 |
| methoxy | COCOC(=O)CCc1ccccc1 | COCOC(=O)[CH]Cc1ccccc1 + [H] | 4.126 |
| carboxy | O=C(O)COC(=O)CCc1ccccc1 | O=C(O)COC(=O)[CH]Cc1ccccc1 + [H] | 4.091 |
| cyano | N#CCOC(=O)CCc1ccccc1 | N#CCOC(=O)[CH]Cc1ccccc1 + [H] | 4.131 |
| acetoxy | CC(=O)OCOC(=O)CCc1ccccc1 | CC(=O)OCOC(=O)[CH]Cc1ccccc1 + [H] | 4.126 |

| substituent | molecule | product | bond dissociation enthalpy (eV) |
| --- | --- | --- | --- |
| 2-thienyl | N#CC(O)(CC1CCC1)c1cccs1 | [C]#N + O[C](CC1CCC1)c1cccs1 | 4.316 |
| 2-hydroxyethyl | N#CC(O)(CCO)CC1CCC1 | [C]#N + OCC[C](O)CC1CCC1 | 4.928 |
| H | N#CC(O)CC1CCC1 | [C]#N + O[CH]CC1CCC1 | 4.953 |
| phenyl | N#CC(O)(CC1CCC1)c1ccccc1 | [C]#N + O[C](CC1CCC1)c1ccccc1 | 4.441 |
| propargyl | C#CCC(O)(C#N)CC1CCC1 | C#CC[C](O)CC1CCC1 + [C]#N | 4.905 |

| substituent | molecule | product | bond dissociation enthalpy (eV) |
| --- | --- | --- | --- |
| chloro | C=CCc1ccc(Cl)cc1 | C=CCc1c[c]c(Cl)cc1 + [H] | 4.958 |
| methoxy | C=CCc1ccc(OC)cc1 | C=CCc1c[c]c(OC)cc1 + [H] | 4.875 |
| phenoxy | C=CCc1ccc(Oc2ccccc2)cc1 | C=CCc1c[c]c(Oc2ccccc2)cc1 + [H] | 4.922 |
| 4-chlorophenyl | C=CCc1ccc(-c2ccc(Cl)cc2)cc1 | C=CCc1c[c]c(-c2ccc(Cl)cc2)cc1 + [H] | 4.872 |
| cyano | C=CCc1ccc(C#N)cc1 | C=CCc1c[c]c(C#N)cc1 + [H] | 4.960 |